Calculated reaction enthalpies from bond strengths (gas phase, 298.15 K, bond dissociation enthalpies in kcal/mol, from a machine-learned potential, ±0.5 kcal/mol)

CCOc1cnc(N)s1 + C → CCOc1cnc(C)s1 + N
Broken: C-N in CCOc1cnc(N)s1 103.5, C-H in C 104.7
Formed: C-C in CCOc1cnc(C)s1 103.2, N-H in N 107.2
ΔH = 208.2 - 210.4 = -2.2 kcal/mol